Conformers, computed (isolated molecules, atoms numbered as in the SMILES, hydrogens last, machine-learned potential, ±0.4 kJ/mol)

CC(C)[C@@H](Cl)CCc1cccs1:

| conformer | shape | relative energy (kJ/mol) |
| --- | --- | --- |
| 1 | C1-C2-C4-Cl5 -64°; C2-C4-C6-C7 171°; C4-C6-C7-C8 -58°; C6-C7-C8-C9 102° | 0.0 |
| 2 | C1-C2-C4-Cl5 166°; C2-C4-C6-C7 171°; C4-C6-C7-C8 -57°; C6-C7-C8-C9 108° | 1.3 |
| 3 | C1-C2-C4-Cl5 -65°; C2-C4-C6-C7 58°; C4-C6-C7-C8 55°; C6-C7-C8-C9 -118° | 4.1 |
| 4 | C1-C2-C4-Cl5 61°; C2-C4-C6-C7 60°; C4-C6-C7-C8 59°; C6-C7-C8-C9 68° | 5.9 |
| 5 | C1-C2-C4-Cl5 165°; C2-C4-C6-C7 170°; C4-C6-C7-C8 -180°; C6-C7-C8-C9 -108° | 6.6 |

CC(C)CC[C@@H](Cl)C(=O)O:

| conformer | shape | relative energy (kJ/mol) |
| --- | --- | --- |
| 1 | C1-C2-C4-C5 -179°; C2-C4-C5-C6 -57°; C4-C5-C6-Cl7 -178°; C5-C6-C8-O9 118°; C6-C8-O10-H23 180° | 0.0 |
| 2 | C1-C2-C4-C5 -62°; C2-C4-C5-C6 -177°; C4-C5-C6-Cl7 66°; C5-C6-C8-O9 -21°; C6-C8-O10-H23 178° | 0.5 |